Reaction enthalpies from bond strengths, calculated (isolated molecules, 298.15 K, bond dissociation enthalpies in kJ/mol, ±2 kJ/mol):

CCOC(=O)C(N)C#N + N -> N#CC(N)C(=O)OCCN + [H][H]: ΔH 80 kJ/mol
  broken: C-H in CCOC(=O)C(N)C#N 431, N-H in N 449
  formed: C-N in N#CC(N)C(=O)OCCN 365, H-H in [H][H] 435